Reaction enthalpies from bond strengths, computed (gas phase, 298.15 K, bond dissociation enthalpies in kcal/mol, from a machine-learned potential, ±0.5 kcal/mol)

NC(=O)CC(=O)NCS + Br → O=C(CBr)NCS + NC=O
Broken: C-C in NC(=O)CC(=O)NCS 85.7, Br-H in Br 87.2
Formed: C-Br in O=C(CBr)NCS 65.8, C-H in NC=O 93.8
ΔH = 172.9 - 159.6 = 13.3 kcal/mol

CSCCC(C)C(=O)O + [H][H] → CCCCSC + O=CO
Broken: C-C in CSCCC(C)C(=O)O 92.2, H-H in [H][H] 104.1
Formed: C-H in CCCCSC 98.7, C-H in O=CO 98.4
ΔH = 196.3 - 197.1 = -0.8 kcal/mol